# Enthalpies of homolysis of c1ccc(CCOCCc2ccccc2)cc1 (calculated, gas phase, 298.15 K, from a machine-learned potential, ±0.03 eV)

| bond | radicals formed | enthalpy of homolysis (eV) |
| --- | --- | --- |
| C-H | [c]1ccc(CCOCCc2ccccc2)cc1 + [H] | 4.892 |
| C-H | [c]1cccc(CCOCCc2ccccc2)c1 + [H] | 4.880 |
| C-H | [c]1ccccc1CCOCCc1ccccc1 + [H] | 4.871 |
| C-C | [c]1ccccc1 + [CH2]COCCc1ccccc1 | 4.535 |
| C-H | [CH](Cc1ccccc1)OCCc1ccccc1 + [H] | 4.138 |
| C-H | [CH](COCCc1ccccc1)c1ccccc1 + [H] | 3.928 |
| C-O | [CH2]Cc1ccccc1 + [O]CCc1ccccc1 | 3.803 |
| C-C | [CH2]c1ccccc1 + [CH2]OCCc1ccccc1 | 3.294 |